**Electron affinities of radicals, computed (isolated molecules, 298.15 K, from a machine-learned potential, ±1.9 kJ/mol)**

radical: anion; electron affinity (kJ/mol)
CC(C)(C#N)CC[NH]: CC(C)(C#N)CC[NH-]; 121.8
CC(C)(C#N)CC[O]: CC(C)(C#N)CC[O-]; 230.4
CC(C)(C#N)C[NH]: CC(C)(C#N)C[NH-]; 137.0
CC(C)(C#N)C[O]: CC(C)(C#N)C[O-]; 247.8